Tautomeric equilibria, computed (isolated molecules, 298.15 K, ±2 kJ/mol)

tautomer A: tautomer B, ΔH (A to B) (kJ/mol), ΔG (A to B) (kJ/mol), B at equilibrium (%)
NCc1ccc2nc(Cl)[nH]c2c1: NCc1ccc2[nH]c(Cl)nc2c1, 1.3, 1.6, 35
C=CC=C(C(=O)C#N)c1ccc(N)cc1: C=CCC(C(=O)C#N)=C1C=CC(=N)C=C1, 104.9, 106.0, <1
C=Cc1cccc(C(=O)CS(C)(=O)=O)c1: C=Cc1cccc(C(O)=CS(C)(=O)=O)c1, 17.6, 18.4, <1
C=CCC(C)OC(=O)C[N+](=O)[O-]: C=CCC(C)OC(O)=C[N+](=O)[O-], 45.0, 48.8, <1
C=CCC(C)OC(=O)C[N+](=O)[O-]: C=CCC(C)OC(O)=C=[N+]([O-])O, 247.8, 246.3, <1
C=CCC(C)OC(=O)C[N+](=O)[O-]: C=CCC(C)OC(=O)C=[N+]([O-])O, 27.7, 33.1, <1
CC(O)=Cc1ccccc1: C=C(O)Cc1ccccc1, 17.3, 16.7, <1
CC(O)=Cc1ccccc1: CC(=O)Cc1ccccc1, -29.5, -33.0, >99
O=CCC=Cc1ccc(F)cc1: OC=CC=Cc1ccc(F)cc1, 12.5, 14.2, <1